Computed conformers of CN1CCN(C)CC1 (isolated molecules, atoms numbered as in the SMILES, hydrogens last, machine-learned potential, ±0.1 kcal/mol)

conformer: shape | ΔE (kcal/mol)
1: C1 on N2 equatorial; C6 on N5 equatorial | 0.00
2: C1 on N2 axial; C6 on N5 equatorial | 3.52